Calculated deprotonation enthalpies (isolated molecules, 298.15 K, ±1.9 kJ/mol):

O=C1CC1CCl:

ion formed: atom, deprotonation enthalpy (kJ/mol)
O=C1[CH-]C1CCl: C, 1486.6

CC(=O)NCC1CO1:

CC(=O)[N-]CC1CO1: N, 1489.7
[CH2-]C(=O)NCC1CO1: C, 1559.0

Sn1ccnn1:

[S-]n1ccnn1: S, 1366.1

COC(=O)OCC(N)=O:

COC(=O)OCC([NH-])=O: N, 1479.6
COC(=O)O[CH-]C(N)=O: C, 1548.5

CC(=O)c1nnc[nH]1:

CC(=O)c1nnc[n-]1: N, 1388.8
[CH2-]C(=O)c1nnc[nH]1: C, 1473.3